Reaction enthalpies from bond strengths (calculated, isolated molecules, 298.15 K, bond dissociation enthalpies in kcal/mol, ±0.4 kcal/mol):

CCC(=O)N(C)CBr + ammonia (N) -> NBr + CCC(=O)N(C)C: ΔH 28.3 kcal/mol
  broken: Br-C in CCC(=O)N(C)CBr 64.8, N-H in ammonia (N) 107.2
  formed: Br-N in NBr 52.1, C-H in CCC(=O)N(C)C 91.6

C=C(C)C(C)N + hydrogen ([H][H]) -> propene (C=CC) + ethylamine (CCN): ΔH -4.2 kcal/mol
  broken: C-C in C=C(C)C(C)N 91.0, H-H in hydrogen ([H][H]) 104.1
  formed: C-H in propene (C=CC) 107.6, C-H in ethylamine (CCN) 91.7